Calculated reaction enthalpies from bond strengths (isolated molecules, 298.15 K, bond dissociation enthalpies in kJ/mol, ±2 kJ/mol)

C=CCC1=CC1 + N → C=CCC1=CC1N + [H][H]; broken C-H in C=CCC1=CC1 415.0, N-H in N 448.6; formed C-N in C=CCC1=CC1N 368.7, H-H in [H][H] 435.4; ΔH 863.6 - 804.1 = 59.5 kJ/mol

C#CCN(C)[N+](=O)[O-] + ClCl → CN(CCl)[N+](=O)[O-] + C#CCl; broken C-C in C#CCN(C)[N+](=O)[O-] 481.9, Cl-Cl in ClCl 242.0; formed C-Cl in CN(CCl)[N+](=O)[O-] 323.3, C-Cl in C#CCl 458.6; ΔH 723.9 - 781.9 = -58.0 kJ/mol